# Computed enthalpies of isomers (gas phase, 298.15 K)

## C6H8O2S (±0.19 kcal/mol)

{"isomer": "C=CCS/C=C/C(=O)O", "delta_h_relative_to_the_lowest_isomer_listed_kcal_per_mol": 0.0}
{"isomer": "C=CCS/C=C\\C(=O)O", "delta_h_relative_to_the_lowest_isomer_listed_kcal_per_mol": 0.0}

## C9H18N2O2 (±0.6 kcal/mol)

{"isomer": "CO/C(CCC(C)=O)=N/CN(C)C", "delta_h_relative_to_the_lowest_isomer_listed_kcal_per_mol": 53.8}
{"isomer": "CN(CC(N)=O)C(=O)CC(C)(C)C", "delta_h_relative_to_the_lowest_isomer_listed_kcal_per_mol": 6.8}
{"isomer": "CO/C(CN(C)C)=N/CCC(C)=O", "delta_h_relative_to_the_lowest_isomer_listed_kcal_per_mol": 57.7}
{"isomer": "CO/C(CC(N)=O)=N/CC(C)(C)C", "delta_h_relative_to_the_lowest_isomer_listed_kcal_per_mol": 23.1}
{"isomer": "CC(=O)NCN(C=O)CC(C)(C)C", "delta_h_relative_to_the_lowest_isomer_listed_kcal_per_mol": 9.0}
{"isomer": "CC(=O)NCN(C)C(=O)CC(C)C", "delta_h_relative_to_the_lowest_isomer_listed_kcal_per_mol": 9.2}
{"isomer": "CC(=O)C[C@H](C)C(=O)NCN(C)C", "delta_h_relative_to_the_lowest_isomer_listed_kcal_per_mol": 26.8}
{"isomer": "CC(=O)NCNC(=O)CC(C)(C)C", "delta_h_relative_to_the_lowest_isomer_listed_kcal_per_mol": 0.0}
{"isomer": "CC(=O)NCCCCCNC(C)=O", "delta_h_relative_to_the_lowest_isomer_listed_kcal_per_mol": 5.2}
{"isomer": "CO/C(CC(C)(C)C)=N/CC(N)=O", "delta_h_relative_to_the_lowest_isomer_listed_kcal_per_mol": 23.1}
{"isomer": "CC(=O)NCC(=O)NCC(C)(C)C", "delta_h_relative_to_the_lowest_isomer_listed_kcal_per_mol": 1.2}
{"isomer": "CN(CC(C)(C)C)C(=O)CC(N)=O", "delta_h_relative_to_the_lowest_isomer_listed_kcal_per_mol": 5.9}

## C11H11N (±0.2 kcal/mol)

{"isomer": "CC#C/C=C/C=C/C=C\\CC#N", "delta_h_relative_to_the_lowest_isomer_listed_kcal_per_mol": 1.3}
{"isomer": "CC#C/C=C/C=C\\C=C\\CC#N", "delta_h_relative_to_the_lowest_isomer_listed_kcal_per_mol": 0.6}
{"isomer": "CC#C/C=C/C=C\\C=C/CC#N", "delta_h_relative_to_the_lowest_isomer_listed_kcal_per_mol": 2.9}
{"isomer": "CC#C/C=C/C=C/C=C/CC#N", "delta_h_relative_to_the_lowest_isomer_listed_kcal_per_mol": 0.0}

## C12H17N3Si (±0.7 kcal/mol)

{"isomer": "CNc1ccc([Si](C)(C)C)c2ccnnc12", "delta_h_relative_to_the_lowest_isomer_listed_kcal_per_mol": 22.1}
{"isomer": "C[Si](C)(C)c1cc2nc(CN)ccc2cn1", "delta_h_relative_to_the_lowest_isomer_listed_kcal_per_mol": 2.9}
{"isomer": "C[Si](C)(C)c1cnc(Nc2ccccc2)[nH]1", "delta_h_relative_to_the_lowest_isomer_listed_kcal_per_mol": 0.0}

## C9H11NO (±0.5 kcal/mol)

{"isomer": "COc1cncc(C2CC2)c1", "delta_h_relative_to_the_lowest_isomer_listed_kcal_per_mol": 34.4}
{"isomer": "C#Cc1cc(C(C)(C)C)no1", "delta_h_relative_to_the_lowest_isomer_listed_kcal_per_mol": 67.6}
{"isomer": "c1c(C2CC2)noc1C1CC1", "delta_h_relative_to_the_lowest_isomer_listed_kcal_per_mol": 69.9}
{"isomer": "C#Cc1cc(C(C)(C)C)on1", "delta_h_relative_to_the_lowest_isomer_listed_kcal_per_mol": 67.0}
{"isomer": "C=CCc1cc(CC=C)on1", "delta_h_relative_to_the_lowest_isomer_listed_kcal_per_mol": 58.8}
{"isomer": "CC(C)c1cncc(C=O)c1", "delta_h_relative_to_the_lowest_isomer_listed_kcal_per_mol": 5.1}
{"isomer": "OCc1cncc(C2CC2)c1", "delta_h_relative_to_the_lowest_isomer_listed_kcal_per_mol": 27.4}
{"isomer": "CCc1cncc(C(C)=O)c1", "delta_h_relative_to_the_lowest_isomer_listed_kcal_per_mol": 0.0}

## C4H11NO3Si (±0.4 kcal/mol)

{"isomer": "NC(=O)[SiH2]OCCCO", "delta_h_relative_to_the_lowest_isomer_listed_kcal_per_mol": 0.0}
{"isomer": "COCN[C@H]([SiH3])C(=O)O", "delta_h_relative_to_the_lowest_isomer_listed_kcal_per_mol": 35.7}

## C9H21N2O2P (±0.2 kcal/mol)

{"isomer": "CP(C)N1CCCC[C@H](NO)C[C@@H]1O", "delta_h_relative_to_the_lowest_isomer_listed_kcal_per_mol": 0.9}
{"isomer": "CP(C)N1CCCC[C@H](NO)C[C@H]1O", "delta_h_relative_to_the_lowest_isomer_listed_kcal_per_mol": 0.0}

## C7H11N (±0.4 kcal/mol)

{"isomer": "C=C[C@H]1CCC=C1N", "delta_h_relative_to_the_lowest_isomer_listed_kcal_per_mol": 0.0}
{"isomer": "N[C@H]1C=C(C2CC2)C1", "delta_h_relative_to_the_lowest_isomer_listed_kcal_per_mol": 33.9}